Deprotonation enthalpy by substituent (computed, isolated molecules, 298.15 K, ±0.6 kcal/mol)

substituent	molecule	product	deprotonation enthalpy (kcal/mol)
acetoxy	CC(=O)OCC(=O)Cc1ccc(Cl)cc1	CC(=O)O[CH-]C(=O)Cc1ccc(Cl)cc1	349.4
oxiranyl	O=C(Cc1ccc(Cl)cc1)CC1CO1	O=C([CH-]C1CO1)Cc1ccc(Cl)cc1	349.5
trimethylsilyl	C[Si](C)(C)CC(=O)Cc1ccc(Cl)cc1	C[Si](C)(C)[CH-]C(=O)Cc1ccc(Cl)cc1	349.9
hydroxy	O=C(CO)Cc1ccc(Cl)cc1	O=C([CH-]O)Cc1ccc(Cl)cc1	352.8
H	CC(=O)Cc1ccc(Cl)cc1	[CH2-]C(=O)Cc1ccc(Cl)cc1	359.3